# Tautomers (computed, isolated molecules, 298.15 K, ±2 kJ/mol)

| tautomer A | tautomer B | ΔH (A to B) (kJ/mol) | ΔG (A to B) (kJ/mol) |
| --- | --- | --- | --- |
| CSCC(=O)N(C)CC(F)(F)F | CSC=C(O)N(C)CC(F)(F)F | 71 | 73 |
| O=Cc1ccc2cc(S)oc2c1 | OC=c1ccc2c(c1)OC(=S)C=2 | 70 | 72 |
| O=Cc1ccc2cc(S)oc2c1 | O=CC1C=CC2=CC(=S)OC2=C1 | 100 | 100 |
| O=Cc1ccc2cc(S)oc2c1 | O=Cc1ccc2c(c1)OC(=S)C2 | 5 | 7 |
| CC(=O)OC(Cl)CO | C=C(O)OC(Cl)CO | 109 | 112 |
| CN(C)C1CC(=O)N(C(C)(C)C)C1 | CN(C)C1C=C(O)N(C(C)(C)C)C1 | 118 | 118 |